Conformers (computed, gas phase, atoms numbered as in the SMILES, hydrogens last, ±0.004 eV)

**O/C(=C/Oc1ccccc1)CC(F)(F)F**

conformer: shape | ΔE (eV)
1: H16-O1-C2-C3 147°; C2-C3-O4-C5 136°; C3-O4-C5-C6 -20°; O1-C2-C11-C12 71°; C2-C11-C12-F13 -58° | 0.000
2: H16-O1-C2-C3 146°; C2-C3-O4-C5 139°; C3-O4-C5-C6 160°; O1-C2-C11-C12 71°; C2-C11-C12-F13 62° | 0.001
3: H16-O1-C2-C3 144°; C2-C3-O4-C5 -135°; C3-O4-C5-C6 20°; O1-C2-C11-C12 71°; C2-C11-C12-F13 -58° | 0.009
4: H16-O1-C2-C3 -3°; C2-C3-O4-C5 -129°; C3-O4-C5-C6 -161°; O1-C2-C11-C12 -86°; C2-C11-C12-F13 60° | 0.026

**O/C(=C\Oc1ccccc1)CC(F)(F)F**

1: H16-O1-C2-C3 1°; C2-C3-O4-C5 -128°; C3-O4-C5-C6 21°; O1-C2-C11-C12 86°; C2-C11-C12-F13 63° | 0.000
2: H16-O1-C2-C3 2°; C2-C3-O4-C5 139°; C3-O4-C5-C6 -21°; O1-C2-C11-C12 77°; C2-C11-C12-F13 60° | 0.009
3: H16-O1-C2-C3 -1°; C2-C3-O4-C5 -138°; C3-O4-C5-C6 20°; O1-C2-C11-C12 170°; C2-C11-C12-F13 -177° | 0.029